## Acidities of O=C(F)CS (calculated, isolated molecules, 298.15 K, ±1.7 kJ/mol)

{"ion_formed": "O=C(F)C[S-]", "atom": "S", "deprotonation_enthalpy_kj_per_mol": 1420}
{"ion_formed": "O=C(F)[CH-]S", "atom": "C", "deprotonation_enthalpy_kj_per_mol": 1453}